Geometry and vibrations (calculated, isolated molecules, Å, at the energy minimum)

COC(=O)C1CC1, C5H8O2:

Harmonic vibrations (cm^-1): 63, 142, 169, 203, 297, 331, 422, 665, 763, 793, 845, 859, 930, 934, 1047, 1064, 1096, 1120, 1132, 1186, 1211, 1216, 1225, 1246, 1429, 1464, 1483, 1496, 1508, 1509, 1786, 3066, 3148, 3156, 3159, 3179, 3218, 3249, 3262
Zero-point energy: 3.414 eV
Entropy at 298.15 K (vibrations below 60 cm^-1 counted as 60): 352.6 J/(mol K)
Rotational constants (GHz): 7.327, 1.646, 1.515

15
COC(=O)C1CC1
H -2.3977 -0.4205 -1.7708
C -1.7541 0.2174 -1.1862
O 1.0170 -0.9369 0.8660
H 2.2231 0.2280 2.0899
C -0.5867 0.8545 -1.8530
H -2.2228 0.7645 -0.3832
C 1.6086 -0.6668 2.1409
H 2.2142 -1.5357 2.3705
C -0.3632 -0.2998 -0.9036
O -0.0099 1.0549 1.0264
H 0.8375 -0.5249 2.8933
C 0.2089 0.0369 0.4157
H -0.2808 1.8242 -1.4928
H -0.0746 -1.2537 -1.3131
H -0.4194 0.6579 -2.8999

CN(C)[C@](N)(O)CS(C)(=O)=O, C5H14N2O3S:

Harmonic vibrations (cm^-1): 49, 82, 119, 148, 198, 209, 226, 243, 246, 284, 317, 343, 353, 387, 399, 416, 434, 468, 502, 539, 545, 578, 721, 785, 799, 847, 884, 920, 983, 988, 1020, 1067, 1078, 1131, 1159, 1176, 1194, 1202, 1260, 1282, 1299, 1336, 1354, 1367, 1426, 1440, 1443, 1458, 1469, 1470, 1499, 1511, 1517, 1532, 1649, 2966, 2969, 3068, 3082, 3091, 3092, 3147, 3159, 3168, 3177, 3201, 3502, 3602, 3798
Zero-point energy: 5.726 eV
Entropy at 298.15 K (vibrations below 60 cm^-1 counted as 60): 459.9 J/(mol K)
Rotational constants (GHz): 1.727, 0.618, 0.605

25
CN(C)[C@](N)(O)CS(C)(=O)=O
H -0.3766 -3.2263 0.7245
H 0.2834 2.1362 2.6423
C 0.2463 1.2325 2.0370
N -0.5989 1.0780 -1.5271
C 0.6490 -0.6014 -0.3070
H -1.2926 1.8122 -1.4801
C 1.1714 2.3872 0.1723
H 1.0250 2.6811 -0.8598
H 1.2648 3.2784 0.7905
H -1.1113 -3.8773 -0.7647
C -0.3865 0.5274 -0.2252
H -0.8945 0.3546 -2.1702
H -1.7739 -2.3814 -0.0235
H -2.1673 0.6531 0.4952
C -0.8846 -2.9746 -0.2020
H -0.5666 0.6083 2.3923
S 0.2195 -2.0656 -1.2326
H 0.9237 -0.9496 0.6872
N 0.0265 1.6199 0.6499
H 2.1126 1.8260 0.2514
O -1.5431 -0.0661 0.3544
H 1.1952 0.6984 2.1828
O -0.4947 -1.6816 -2.4196
O 1.4298 -2.8254 -1.3522
H 1.5433 -0.2440 -0.8158

COC(=O)[C@H]1CC[C@@H](C(N)=O)C1=O, C8H11NO4:

Harmonic vibrations (cm^-1): 29, 35, 58, 104, 116, 154, 190, 219, 238, 305, 330, 360, 408, 452, 477, 505, 570, 577, 615, 660, 686, 738, 776, 800, 877, 912, 938, 965, 997, 1033, 1075, 1099, 1136, 1142, 1166, 1186, 1200, 1210, 1232, 1267, 1273, 1302, 1332, 1352, 1364, 1390, 1480, 1490, 1497, 1507, 1512, 1635, 1776, 1780, 1803, 3059, 3061, 3068, 3072, 3079, 3130, 3145, 3152, 3184, 3564, 3706
Zero-point energy: 5.241 eV
Entropy at 298.15 K (vibrations below 60 cm^-1 counted as 60): 470.1 J/(mol K)
Rotational constants (GHz): 1.551, 0.498, 0.458

24
COC(=O)[C@H]1CC[C@@H](C(N)=O)C1=O
C 0.0876 2.5897 -0.8067
N -0.6395 2.5829 -1.9494
C -0.0757 -0.5639 0.7928
C -0.9090 0.3992 -0.0562
C -0.1363 -3.9412 -0.6420
O -1.6810 0.0835 -0.9280
O 1.1367 3.1840 -0.6748
C 0.3634 1.6738 1.5531
H -1.5005 2.3494 0.5808
O -0.4433 -2.8024 0.1733
H -0.8587 -4.6994 -0.3647
H -0.7225 -0.9023 1.6058
H -0.2198 1.6416 2.4739
H 1.5209 -0.0791 2.2088
C -0.5686 1.8282 0.3576
H 1.8105 0.4212 0.5400
H -1.3650 1.8944 -2.0639
H -0.2312 -3.6828 -1.6929
H 0.8768 -4.2813 -0.4462
C 0.3553 -1.7489 -0.0291
C 1.0503 0.3240 1.3154
H 1.0696 2.4967 1.6104
O 1.2869 -1.7417 -0.7911
H -0.2071 2.9747 -2.7666

C/[N+]([O-])=C\[SiH3], C2H7NOSi:

Harmonic vibrations (cm^-1): 82, 112, 164, 209, 456, 495, 526, 635, 665, 809, 828, 935, 948, 957, 974, 1116, 1147, 1290, 1384, 1444, 1472, 1490, 1589, 2246, 2249, 2279, 3074, 3172, 3177, 3178
Zero-point energy: 2.424 eV
Entropy at 298.15 K (vibrations below 60 cm^-1 counted as 60): 340.5 J/(mol K)
Rotational constants (GHz): 9.102, 2.298, 1.896

12
C/[N+]([O-])=C\[SiH3]
H -0.8583 1.2516 -1.7630
H -1.1288 2.8097 0.0580
H -1.2464 0.4312 1.6952
C -0.6331 0.2904 0.8140
H 0.8642 -0.5366 -1.0900
H 0.2982 -2.2065 -0.8128
Si -0.3716 1.6437 -0.4253
C 0.7489 -1.3307 -0.3581
O -0.3171 -1.8270 1.6107
N -0.1234 -0.9213 0.7523
H 1.0576 1.9926 -0.5506
H 1.7098 -1.5972 0.0697

N#CCC[C@H](O)C#N, C5H6N2O:

Harmonic vibrations (cm^-1): 53, 84, 148, 195, 238, 299, 318, 367, 423, 525, 574, 600, 786, 860, 967, 985, 1022, 1083, 1123, 1203, 1252, 1319, 1346, 1370, 1395, 1434, 1480, 1486, 2290, 2297, 3036, 3074, 3082, 3126, 3136, 3840
Zero-point energy: 2.902 eV
Entropy at 298.15 K (vibrations below 60 cm^-1 counted as 60): 380.1 J/(mol K)
Rotational constants (GHz): 4.160, 1.094, 1.063

14
N#CCC[C@H](O)C#N
N -0.9116 -2.8873 -0.5017
H 0.8504 -0.4361 1.3699
C -0.0798 -2.0917 -0.6106
N -0.8833 2.4848 2.1846
H -1.3944 -0.0543 0.4066
C -0.7560 1.6943 1.3505
C 0.9374 -1.0444 -0.7063
C -0.6033 0.6905 0.2786
H 1.5295 0.7705 0.2758
C 0.7543 0.0132 0.3825
H -1.5535 1.6590 -1.1241
O -0.6759 1.2915 -0.9974
H 0.8666 -0.5852 -1.6902
H 1.9197 -1.5048 -0.6180

O=[N+]([O-])[C@H]1CCC[C@H]1Br, C5H8BrNO2:

Harmonic vibrations (cm^-1): 45, 85, 109, 136, 230, 293, 364, 461, 513, 598, 672, 718, 784, 808, 865, 905, 945, 977, 1007, 1033, 1067, 1150, 1162, 1217, 1243, 1257, 1287, 1307, 1320, 1340, 1351, 1377, 1407, 1489, 1498, 1520, 1612, 3040, 3076, 3082, 3098, 3123, 3134, 3152, 3164
Zero-point energy: 3.659 eV
Entropy at 298.15 K (vibrations below 60 cm^-1 counted as 60): 395.5 J/(mol K)
Rotational constants (GHz): 1.412, 1.108, 0.783

17
O=[N+]([O-])[C@H]1CCC[C@H]1Br
N 1.5508 1.0122 -1.2508
H -2.2233 0.0830 0.1114
H -0.2616 -1.6085 1.6754
H 1.4526 -1.2124 0.1660
C -0.6682 -1.3185 0.7096
O 2.5903 0.3792 -1.2853
C 0.4805 -1.1072 -0.3070
C 0.3039 0.3301 -0.7773
C -0.3622 1.0621 0.3791
H -1.7870 0.2422 1.8113
C -1.3925 0.0369 0.8202
H -0.3685 0.3986 -1.6338
Br 0.9282 1.3900 1.8060
H -0.7510 2.0373 0.1123
H -1.3527 -2.1019 0.3941
O 1.4178 2.1787 -1.5893
H 0.4429 -1.8016 -1.1419